**Computed bond strengths (gas phase, 298.15 K, from a machine-learned potential, ±0.02 eV)**

N#CCC(Cl)Cl:

bond: radicals formed | bond dissociation enthalpy (eV)
C-C: [CH2]C#N + Cl[CH]Cl | 3.352
C-Cl: N#CC[CH]Cl + chlorine atom ([Cl]) | 3.405
C-H: N#C[CH]C(Cl)Cl + hydrogen atom ([H]) | 4.089
C-H: N#CC[C](Cl)Cl + hydrogen atom ([H]) | 4.147
C-C: [C]#N + [CH2]C(Cl)Cl | 5.105

N#CCCC(Cl)c1cccs1:

C-Cl: N#CCC[CH]c1cccs1 + chlorine atom ([Cl]) | 3.018
C-C: [CH2]CC#N + Cl[CH]c1cccs1 | 3.321
C-H: N#CCC[C](Cl)c1cccs1 + hydrogen atom ([H]) | 3.647
C-C: [CH2]C#N + [CH2]C(Cl)c1cccs1 | 3.651
C-H: N#C[CH]CC(Cl)c1cccs1 + hydrogen atom ([H]) | 4.088
C-H: N#CC[CH]C(Cl)c1cccs1 + hydrogen atom ([H]) | 4.396
C-C: N#CCC[CH]Cl + [c]1cccs1 | 4.593
C-H: N#CCCC(Cl)c1c[c]cs1 + hydrogen atom ([H]) | 5.025
C-H: N#CCCC(Cl)c1[c]ccs1 + hydrogen atom ([H]) | 5.048
C-H: N#CCCC(Cl)c1cc[c]s1 + hydrogen atom ([H]) | 5.106
C-C: [C]#N + [CH2]CC(Cl)c1cccs1 | 5.263

N#Cc1ccc(C(Cl)CBr)cc1:

C-Cl: N#Cc1ccc([CH]CBr)cc1 + chlorine atom ([Cl]) | 3.015
C-Br: [CH2]C(Cl)c1ccc(C#N)cc1 + bromine atom ([Br]) | 3.040
C-C: N#Cc1ccc([CH]Cl)cc1 + [CH2]Br | 3.260
C-H: N#Cc1ccc([C](Cl)CBr)cc1 + hydrogen atom ([H]) | 3.675
C-C: N#Cc1cc[c]cc1 + Cl[CH]CBr | 4.255
C-H: N#Cc1ccc(C(Cl)[CH]Br)cc1 + hydrogen atom ([H]) | 4.293
C-H: N#Cc1c[c]c(C(Cl)CBr)cc1 + hydrogen atom ([H]) | 4.927
C-H: N#Cc1[c]cc(C(Cl)CBr)cc1 + hydrogen atom ([H]) | 4.977
C-C: [C]#N + ClC(CBr)c1cc[c]cc1 | 5.786

N#Cc1ccc(C(Cl)CS)cc1:

C-C: N#Cc1ccc([CH]Cl)cc1 + [CH2]S | 3.052
C-Cl: N#Cc1ccc([CH]CS)cc1 + chlorine atom ([Cl]) | 3.087
C-S: [CH2]C(Cl)c1ccc(C#N)cc1 + sulfanyl radical ([SH]) | 3.265
C-H: N#Cc1ccc([C](Cl)CS)cc1 + hydrogen atom ([H]) | 3.727
S-H: N#Cc1ccc(C(Cl)C[S])cc1 + hydrogen atom ([H]) | 3.813
C-H: N#Cc1ccc(C(Cl)[CH]S)cc1 + hydrogen atom ([H]) | 4.074
C-C: N#Cc1cc[c]cc1 + SC[CH]Cl | 4.334
C-H: N#Cc1c[c]c(C(Cl)CS)cc1 + hydrogen atom ([H]) | 4.941
C-H: N#Cc1[c]cc(C(Cl)CS)cc1 + hydrogen atom ([H]) | 4.976
C-C: [C]#N + SCC(Cl)c1cc[c]cc1 | 5.781

N#Cc1ccc(C(Cl)Cc2ccc(Cl)cc2)cc1:

C-C: N#Cc1ccc([CH]Cl)cc1 + [CH2]c1ccc(Cl)cc1 | 2.812
C-Cl: N#Cc1ccc([CH]Cc2ccc(Cl)cc2)cc1 + chlorine atom ([Cl]) | 3.147
C-H: N#Cc1ccc([C](Cl)Cc2ccc(Cl)cc2)cc1 + hydrogen atom ([H]) | 3.758
C-H: N#Cc1ccc(C(Cl)[CH]c2ccc(Cl)cc2)cc1 + hydrogen atom ([H]) | 3.875
C-Cl: N#Cc1ccc(C(Cl)Cc2cc[c]cc2)cc1 + chlorine atom ([Cl]) | 4.207
C-C: N#Cc1cc[c]cc1 + Cl[CH]Cc1ccc(Cl)cc1 | 4.420
C-C: [CH2]C(Cl)c1ccc(C#N)cc1 + Clc1cc[c]cc1 | 4.541
C-H: N#Cc1ccc(C(Cl)Cc2[c]cc(Cl)cc2)cc1 + hydrogen atom ([H]) | 4.891
C-H: N#Cc1c[c]c(C(Cl)Cc2ccc(Cl)cc2)cc1 + hydrogen atom ([H]) | 4.936
C-H: N#Cc1ccc(C(Cl)Cc2c[c]c(Cl)cc2)cc1 + hydrogen atom ([H]) | 4.968
C-H: N#Cc1[c]cc(C(Cl)Cc2ccc(Cl)cc2)cc1 + hydrogen atom ([H]) | 4.969
C-C: [C]#N + Clc1ccc(CC(Cl)c2cc[c]cc2)cc1 | 5.796

N#Cc1ccc(CCCl)cc1:

C-C: [CH2]c1ccc(C#N)cc1 + [CH2]Cl | 3.277
C-Cl: [CH2]Cc1ccc(C#N)cc1 + chlorine atom ([Cl]) | 3.675
C-H: N#Cc1ccc([CH]CCl)cc1 + hydrogen atom ([H]) | 3.808
C-H: N#Cc1ccc(C[CH]Cl)cc1 + hydrogen atom ([H]) | 4.245
C-C: N#Cc1cc[c]cc1 + [CH2]CCl | 4.461
C-H: N#Cc1c[c]c(CCCl)cc1 + hydrogen atom ([H]) | 4.906
C-H: N#Cc1[c]cc(CCCl)cc1 + hydrogen atom ([H]) | 4.967
C-C: [C]#N + ClCCc1cc[c]cc1 | 5.800

NC(Cl)Cc1ccco1:

C-C: N[CH]Cl + [CH2]c1ccco1 | 3.129
C-Cl: N[CH]Cc1ccco1 + chlorine atom ([Cl]) | 3.574
C-H: NC(Cl)[CH]c1ccco1 + hydrogen atom ([H]) | 3.730
C-N: amino radical ([NH2]) + Cl[CH]Cc1ccco1 | 3.910
C-H: N[C](Cl)Cc1ccco1 + hydrogen atom ([H]) | 4.102
N-H: [NH]C(Cl)Cc1ccco1 + hydrogen atom ([H]) | 4.508
C-C: [CH2]C(N)Cl + [c]1ccco1 | 4.851
C-H: NC(Cl)Cc1cc[c]o1 + hydrogen atom ([H]) | 5.198
C-H: NC(Cl)Cc1c[c]co1 + hydrogen atom ([H]) | 5.202
C-H: NC(Cl)Cc1[c]cco1 + hydrogen atom ([H]) | 5.215

NCCC(Cl)CN:

C-C: NCC[CH]Cl + [CH2]N | 3.563
C-C: [CH2]N + [CH2]C(Cl)CN | 3.584
C-N: amino radical ([NH2]) + [CH2]CC(Cl)CN | 3.746
C-N: [CH2]C(Cl)CCN + amino radical ([NH2]) | 3.756
C-Cl: NC[CH]CCN + chlorine atom ([Cl]) | 3.784
C-C: [CH2]CN + NC[CH]Cl | 3.896
C-H: N[CH]C(Cl)CCN + hydrogen atom ([H]) | 3.913
C-H: N[CH]CC(Cl)CN + hydrogen atom ([H]) | 4.038
C-H: NCC[C](Cl)CN + hydrogen atom ([H]) | 4.148
C-H: NC[CH]C(Cl)CN + hydrogen atom ([H]) | 4.282
N-H: [NH]CCC(Cl)CN + hydrogen atom ([H]) | 4.320
N-H: [NH]CC(Cl)CCN + hydrogen atom ([H]) | 4.359